Arch cut from potassium bromide, K13Br13, heated, 1.5 ps at each temperature, calculated:

| temperature (K) | bonds left from before heating | pieces | outcome |
| --- | --- | --- | --- |
| 300 | 100% | 1 | holds its shape |
| 700 | 94% | 1 | bends but holds |
| 1100 | 78% | 1 | rearranges |
| 1600 | 64% | 1 | loses its order |
| 2200 | 53% | 2 | loses its order and sheds a piece |

Pieces at the end of 2200 K: K11Br11 and K2Br2

Relaxed (Å):
K (-14.23, -0.04, 0.70); Br (-12.10, -0.01, 2.71); K (-12.27, -0.03, 6.01); Br (-12.46, -0.01, 9.05); K (-12.34, 0.00, 12.09); K (-8.93, -0.02, 3.07); Br (-9.24, -0.06, 6.00); K (-9.11, -0.02, 9.20); Br (-9.38, -0.01, 12.39); Br (-6.05, 0.04, 9.45); K (-6.22, 0.02, 12.57); K (-2.97, 0.01, 9.81); Br (-3.17, 0.00, 12.94); Br (0.07, 0.01, 9.70); K (-0.01, 0.01, 12.85); K (3.22, 0.00, 10.02); Br (3.01, -0.01, 13.17); Br (6.21, -0.02, 9.83); K (6.23, -0.01, 12.93); K (9.26, 0.00, 3.74); Br (9.11, 0.04, 6.70); K (9.61, 0.02, 10.03); Br (9.19, 0.03, 13.19); Br (12.20, 0.00, 3.25); K (12.26, 0.03, 6.43); Br (12.68, 0.01, 9.40)